Conformers of CC[C@H]1[C@@H](C(=O)c2cccnc2N)CCN[C@@H]1C#N (computed, isolated molecules, atoms numbered as in the SMILES, hydrogens last, from a machine-learned potential, ±0.004 eV):

| conformer | shape | energy above the lowest (eV) |
| --- | --- | --- |
| 1 | C1-C2-C3-C4 168°; C3-C4-C5-O6 106°; C4-C5-C7-C8 -10°; N11-C12-N13-H30 -4°; C2 on C3 axial; C5 on C4 equatorial; C18 on C17 axial; hydrogen bond N13-H···O6 1.91 Å | 0.000 |
| 2 | C1-C2-C3-C4 166°; C3-C4-C5-O6 127°; C4-C5-C7-C8 149°; N11-C12-N13-H30 13°; C2 on C3 axial; C5 on C4 equatorial; C18 on C17 axial | 0.264 |
| 3 | C1-C2-C3-C4 58°; C3-C4-C5-O6 27°; C4-C5-C7-C8 -3°; N11-C12-N13-H30 -178°; hydrogen bond N13-H···O6 1.91 Å | 0.273 |
| 4 | C1-C2-C3-C4 66°; C3-C4-C5-O6 126°; C4-C5-C7-C8 156°; N11-C12-N13-H30 151°; C2 on C3 axial; C5 on C4 equatorial; C18 on C17 axial | 0.318 |